**Calculated reaction thermochemistry (gas phase, 298.15 K, ±2 kJ/mol)**

reaction	type	reaction enthalpy (kJ/mol)	Gibbs energy of reaction (kJ/mol)
CC1=CCCC1C#N + [H][H] = CC1CCCC1C#N	hydrogenation of the C=C bond	-107	-71